## Geometry and vibrations of C1C[C@H]2C[C@H]3CNC[C@@H]3[C@@H]2C1, C10H17N (computed, isolated molecules, Å, at the energy minimum)

Harmonic vibrations (cm^-1): 110, 128, 150, 193, 238, 318, 335, 416, 435, 530, 541, 599, 636, 718, 740, 772, 815, 856, 883, 908, 920, 951, 957, 978, 993, 1002, 1027, 1051, 1054, 1104, 1130, 1132, 1154, 1178, 1187, 1194, 1200, 1232, 1247, 1261, 1270, 1273, 1296, 1303, 1315, 1317, 1329, 1345, 1357, 1359, 1411, 1412, 1420, 1441, 1445, 1492, 1498, 1507, 1521, 1526, 1532, 2970, 2984, 2992, 3004, 3013, 3032, 3038, 3047, 3050, 3065, 3084, 3092, 3093, 3103, 3105, 3118, 3573
Zero-point energy: 682 kJ/mol
Entropy at 298.15 K (vibrations below 60 cm^-1 counted as 60): 390.6 J/(mol K)
Rotational constants (GHz): 2.497, 0.781, 0.634

28
C10H17N
N 0.3161 -2.9717 -1.1243
H -0.6503 -2.2322 -2.8667
H -1.2918 -1.0350 -0.8755
H -1.3115 2.3073 2.6049
H -1.2189 1.0393 -2.2144
C -0.5299 2.5451 0.5624
H 1.1140 -3.5408 -1.3600
H -1.5515 0.7435 0.2076
H 0.8094 0.4559 2.8570
C -0.3971 0.7545 -1.5589
H -1.4105 3.1621 0.3912
C 0.0382 0.6418 2.1113
H 1.4138 0.9970 0.5638
H 0.3759 2.7669 2.5530
H 1.6869 -0.8014 -0.5937
H 1.0269 -1.6771 -2.7043
C -0.5907 1.1804 -0.0961
H -0.8193 0.0112 2.3505
C -0.3138 -0.7513 -1.2835
H -0.3733 -2.4962 0.8323
H 0.5382 1.1421 -1.9715
C 0.4911 0.4159 0.6780
C 0.1094 -1.9119 -2.1552
C -0.3778 2.1484 2.0680
H 0.3439 3.1024 0.2209
C 0.5131 -2.3379 0.2144
H 1.3658 -2.7842 0.7241
C 0.6940 -0.8742 -0.1355